Conformers, calculated (isolated molecules, atoms numbered as in the SMILES, hydrogens last, ±0.1 kcal/mol)

CC#C[C@@H]1CC[C@@H](Br)C1

{"conformer": "1", "shape": "differs in other angles", "delta_e_kcal_per_mol": 0.00}
{"conformer": "2", "shape": "differs in other angles", "delta_e_kcal_per_mol": 0.91}

CC#C[C@@H]1CC[C@H](Br)C1

{"conformer": "1", "shape": "differs in other angles", "delta_e_kcal_per_mol": 0.00}
{"conformer": "2", "shape": "differs in other angles", "delta_e_kcal_per_mol": 0.52}

C=C[C@@H](N/C=C/[N+](=O)[O-])[C@@H]1CO1

{"conformer": "1", "shape": "C1-C2-C3-N4 137°; C2-C3-N4-C5 -71°; C3-N4-C5-C6 12°; C5-C6-N7-O8 179°; C2-C3-C10-C11 -80°; hydrogen bond N4-H···O12 2.14 Å", "delta_e_kcal_per_mol": 0.00}
{"conformer": "2", "shape": "C1-C2-C3-N4 117°; C2-C3-N4-C5 -74°; C3-N4-C5-C6 -9°; C5-C6-N7-O8 -180°; C2-C3-C10-C11 15°", "delta_e_kcal_per_mol": 0.65}
{"conformer": "3", "shape": "C1-C2-C3-N4 125°; C2-C3-N4-C5 -52°; C3-N4-C5-C6 -162°; C5-C6-N7-O8 -180°; C2-C3-C10-C11 -84°", "delta_e_kcal_per_mol": 0.90}
{"conformer": "4", "shape": "C1-C2-C3-N4 115°; C2-C3-N4-C5 -73°; C3-N4-C5-C6 162°; C5-C6-N7-O8 180°; C2-C3-C10-C11 17°", "delta_e_kcal_per_mol": 2.02}
{"conformer": "5", "shape": "C1-C2-C3-N4 -119°; C2-C3-N4-C5 42°; C3-N4-C5-C6 162°; C5-C6-N7-O8 1°; C2-C3-C10-C11 -97°", "delta_e_kcal_per_mol": 2.23}

C=C[C@@H](N/C=C\[N+](=O)[O-])[C@@H]1CO1

{"conformer": "1", "shape": "C1-C2-C3-N4 -112°; C2-C3-N4-C5 -158°; C3-N4-C5-C6 -168°; C5-C6-N7-O8 179°; C2-C3-C10-C11 -102°; hydrogen bond N4-H···O9 1.94 Å", "delta_e_kcal_per_mol": 0.00}
{"conformer": "2", "shape": "C1-C2-C3-N4 124°; C2-C3-N4-C5 -43°; C3-N4-C5-C6 -171°; C5-C6-N7-O8 180°; C2-C3-C10-C11 -87°; hydrogen bond N4-H···O9 1.98 Å", "delta_e_kcal_per_mol": 0.12}
{"conformer": "3", "shape": "C1-C2-C3-N4 3°; C2-C3-N4-C5 -95°; C3-N4-C5-C6 171°; C5-C6-N7-O8 -180°; C2-C3-C10-C11 140°; hydrogen bond N4-H···O9 1.93 Å", "delta_e_kcal_per_mol": 0.70}
{"conformer": "4", "shape": "C1-C2-C3-N4 118°; C2-C3-N4-C5 -80°; C3-N4-C5-C6 169°; C5-C6-N7-O8 -179°; C2-C3-C10-C11 23°; hydrogen bond N4-H···O9 1.96 Å", "delta_e_kcal_per_mol": 1.06}
{"conformer": "5", "shape": "C1-C2-C3-N4 -118°; C2-C3-N4-C5 37°; C3-N4-C5-C6 170°; C5-C6-N7-O8 0°; C2-C3-C10-C11 -100°; hydrogen bond N4-H···O8 1.96 Å", "delta_e_kcal_per_mol": 1.41}

C#CC/C=C/C=C/C(F)F

{"conformer": "1", "shape": "C2-C3-C4-C5 -1°; C4-C5-C6-C7 180°; C6-C7-C8-F9 121°", "delta_e_kcal_per_mol": 0.00}
{"conformer": "2", "shape": "C2-C3-C4-C5 122°; C4-C5-C6-C7 179°; C6-C7-C8-F9 121°", "delta_e_kcal_per_mol": 0.75}
{"conformer": "3", "shape": "C2-C3-C4-C5 0°; C4-C5-C6-C7 -34°; C6-C7-C8-F9 123°", "delta_e_kcal_per_mol": 2.83}
{"conformer": "4", "shape": "C2-C3-C4-C5 -123°; C4-C5-C6-C7 33°; C6-C7-C8-F9 -123°", "delta_e_kcal_per_mol": 3.62}
{"conformer": "5", "shape": "C2-C3-C4-C5 1°; C4-C5-C6-C7 35°; C6-C7-C8-F9 -126°", "delta_e_kcal_per_mol": 3.69}

COCC[C@@](N)(C#N)CCl

{"conformer": "1", "shape": "C1-O2-C3-C4 -176°; O2-C3-C4-C5 59°; C3-C4-C5-N6 -73°; C4-C5-N6-H18 45°; C4-C5-C9-Cl10 61°; hydrogen bond N6-H···O2 2.13 Å", "delta_e_kcal_per_mol": 0.00}
{"conformer": "2", "shape": "C1-O2-C3-C4 180°; O2-C3-C4-C5 79°; C3-C4-C5-N6 62°; C4-C5-N6-H18 66°; C4-C5-C9-Cl10 -177°", "delta_e_kcal_per_mol": 0.01}
{"conformer": "3", "shape": "C1-O2-C3-C4 -178°; O2-C3-C4-C5 -56°; C3-C4-C5-N6 72°; C4-C5-N6-H18 -39°; C4-C5-C9-Cl10 -54°; hydrogen bond N6-H···O2 2.09 Å", "delta_e_kcal_per_mol": 0.80}
{"conformer": "4", "shape": "C1-O2-C3-C4 -179°; O2-C3-C4-C5 -73°; C3-C4-C5-N6 -172°; C4-C5-N6-H18 -176°; C4-C5-C9-Cl10 176°", "delta_e_kcal_per_mol": 1.05}
{"conformer": "5", "shape": "C1-O2-C3-C4 -179°; O2-C3-C4-C5 176°; C3-C4-C5-N6 -178°; C4-C5-N6-H18 62°; C4-C5-C9-Cl10 177°", "delta_e_kcal_per_mol": 1.19}